Computed bond dissociation enthalpies (isolated molecules, 298.15 K, some bonds left out, machine-learned potential, ±2 kJ/mol)

C=CCC(N)(C#N)C(=C)C

bond	radicals formed	bond dissociation enthalpy (kJ/mol)
C-H	[CH]=C(C)C(N)(C#N)CC=C + [H] (hydrogen atom)	470
C-H	[CH]=CCC(N)(C#N)C(=C)C + [H] (hydrogen atom)	466
C-H	C=[C]CC(N)(C#N)C(=C)C + [H] (hydrogen atom)	456
N-H	C=CCC([NH])(C#N)C(=C)C + [H] (hydrogen atom)	434
C-C	[CH]=C (vinyl radical) + [CH2]C(N)(C#N)C(=C)C	430
C-C	C=[C]C(N)(C#N)CC=C + [CH3] (methyl radical)	424
C-C	C=CC[C](N)C(=C)C + [C]#N	414
C-H	C=C[CH]C(N)(C#N)C(=C)C + [H] (hydrogen atom)	376
C-H	[CH2]C(=C)C(N)(C#N)CC=C + [H] (hydrogen atom)	370
C-C	C=CC[C](N)C#N + C=[C]C	348
C-N	C=CC[C](C#N)C(=C)C + [NH2] (amino radical)	285
C-C	[CH2]C=C (allyl radical) + C=C(C)[C](N)C#N	213

CN(C)C(OC(=O)c1nnno1)C(=O)O

bond	radicals formed	bond dissociation enthalpy (kJ/mol)
C-O	CN(C)C([C]=O)OC(=O)c1nnno1 + [OH] (hydroxyl radical)	457
C-O	CN(C)C([O])C(=O)O + O=[C]c1nnno1	435
C-H	[CH2]N(C)C(OC(=O)c1nnno1)C(=O)O + [H] (hydrogen atom)	403
C-H	CN(C)[C](OC(=O)c1nnno1)C(=O)O + [H] (hydrogen atom)	371
C-N	[CH3] (methyl radical) + C[N]C(OC(=O)c1nnno1)C(=O)O	352
C-C	CN(C)[CH]OC(=O)c1nnno1 + O=[C]O	349
C-N	C[N]C + O=C(O)[CH]OC(=O)c1nnno1	330
C-O	CN(C)[CH]C(=O)O + [O]C(=O)c1nnno1	319

CC(=O)CC(=O)Nc1cccc(N)c1

bond	radicals formed	bond dissociation enthalpy (kJ/mol)
C-H	CC(=O)CC(=O)Nc1[c]ccc(N)c1 + [H] (hydrogen atom)	479
C-H	CC(=O)CC(=O)Nc1cc[c]c(N)c1 + [H] (hydrogen atom)	477
C-H	CC(=O)CC(=O)Nc1[c]c(N)ccc1 + [H] (hydrogen atom)	476
C-N	CC(=O)CC([NH])=O + Nc1c[c]ccc1	473
C-H	CC(=O)CC(=O)Nc1c[c]cc(N)c1 + [H] (hydrogen atom)	471
C-N	CC(=O)CC(=O)Nc1c[c]ccc1 + [NH2] (amino radical)	437
N-H	CC(=O)CC(=O)[N]c1cccc(N)c1 + [H] (hydrogen atom)	415
C-H	[CH2]C(=O)CC(=O)Nc1cccc(N)c1 + [H] (hydrogen atom)	402
N-H	CC(=O)CC(=O)Nc1cccc([NH])c1 + [H] (hydrogen atom)	382
C-H	CC(=O)[CH]C(=O)Nc1cccc(N)c1 + [H] (hydrogen atom)	378
C-N	CC(=O)C[C]=O + [NH]c1cccc(N)c1	363
C-C	[CH3] (methyl radical) + Nc1cccc(NC(=O)C[C]=O)c1	362
C-C	[CH2]C(C)=O + Nc1cccc(N[C]=O)c1	346
C-C	C[C]=O (acetyl radical) + [CH2]C(=O)Nc1cccc(N)c1	338

C=CCNCS(C)(=O)=O

bond	radicals formed	bond dissociation enthalpy (kJ/mol)
C-H	[CH]=CCNCS(C)(=O)=O + [H] (hydrogen atom)	466
C-H	C=[C]CNCS(C)(=O)=O + [H] (hydrogen atom)	455
C-H	[CH2]S(=O)(=O)CNCC=C + [H] (hydrogen atom)	438
N-H	C=CC[N]CS(C)(=O)=O + [H] (hydrogen atom)	403
C-C	[CH]=C (vinyl radical) + [CH2]NCS(C)(=O)=O	388
C-H	C=CCN[CH]S(C)(=O)=O + [H] (hydrogen atom)	370
C-N	C=CC[NH] + [CH2]S(C)(=O)=O	364
C-H	C=C[CH]NCS(C)(=O)=O + [H] (hydrogen atom)	337
C-N	[CH2]C=C (allyl radical) + CS(=O)(=O)C[NH]	292
C-S	C=CCNC[S](=O)=O + [CH3] (methyl radical)	279
C-S	[CH2]NCC=C + C[S](=O)=O	274